Electron affinities of radicals (computed, isolated molecules, 298.15 K, from a machine-learned potential, ±3 kJ/mol)

radical,anion,electron affinity (kJ/mol)
O=S(=O)(Nc1ncns1)[C]1CC2CCCNC2S1,O=S(=O)(Nc1ncns1)[C-]1CC2CCCNC2S1,237
O=S(=O)(NC1=NC=C[N]1)c1cccc(C(O)c2cccnc2)n1,O=S(=O)(Nc1ncc[n-]1)c1cccc(C(O)c2cccnc2)n1,307
O=S(=O)([N]c1ncc[nH]1)c1cccc(C(O)c2cccnc2)n1,O=S(=O)([N-]c1ncc[nH]1)c1cccc(C(O)c2cccnc2)n1,323
[O]C(c1cccnc1)c1cccc(S(=O)(=O)Nc2ncc[nH]2)n1,O=S(=O)(Nc1ncc[nH]1)c1cccc(C([O-])c2cccnc2)n1,323
O=S(=O)(NC1=NC=N[N]1)c1ccccc1,O=S(=O)(Nc1ncn[n-]1)c1ccccc1,336
O=S(=O)([N]c1ncn[nH]1)c1ccccc1,O=S(=O)([N-]c1ncn[nH]1)c1ccccc1,351
O=S(=O)([N]c1ncns1)C1CC2CCCNC2S1,O=S(=O)([N-]c1ncns1)C1CC2CCCNC2S1,364
O=S(=O)([N]c1ncns1)c1ccccc1,O=S(=O)([N-]c1ncns1)c1ccccc1,374
O=S(=O)([N]c1ncc(Cl)cc1OC(F)(F)F)c1cnccn1,O=S(=O)([N-]c1ncc(Cl)cc1OC(F)(F)F)c1cnccn1,387
O=S(=O)([N]c1ncon1)c1cccc(CCn2cccn2)c1,O=S(=O)([N-]c1ncon1)c1cccc(CCn2cccn2)c1,399